Bond strengths of OCCOC1CCC1, calculated (isolated molecules, 298.15 K, from a machine-learned potential, ±1.9 kJ/mol)

bond: radicals formed, bond dissociation enthalpy (kJ/mol)
- O-H: [O]CCOC1CCC1 + [H] (hydrogen atom), 448
- C-H: OCCOC1[CH]CC1 + [H] (hydrogen atom), 425
- C-H: OCCOC1C[CH]C1 + [H] (hydrogen atom), 421
- C-O: [OH] (hydroxyl radical) + [CH2]COC1CCC1, 403
- C-H: OCCO[C]1CCC1 + [H] (hydrogen atom), 403
- C-H: OC[CH]OC1CCC1 + [H] (hydrogen atom), 402
- C-H: O[CH]COC1CCC1 + [H] (hydrogen atom), 399
- C-O: [O]CCO + [CH]1CCC1, 377
- C-O: [CH2]CO + [O]C1CCC1, 361
- C-C: [CH2]O + [CH2]OC1CCC1, 357